Calculated positions (Å), relaxed positions (Å), forces (kJ/mol/Å, ±0.9) and work on the way back, half of force times distance (kJ/mol), distorted molecules. Atoms in the order of the SMILES, hydrogens last

**C=C[C@H](C=O)/C=C\S**

| atom | x (Å) | y (Å) | z (Å) | x0 (Å) | y0 (Å) | z0 (Å) | Fx (kJ/mol/Å) | Fy (kJ/mol/Å) | Fz (kJ/mol/Å) | work (kJ/mol) |
| --- | --- | --- | --- | --- | --- | --- | --- | --- | --- | --- |
| C1 | -2.246 | -0.277 | 1.374 | -2.232 | -0.160 | 1.397 | 740.9 | 1625.1 | 1125.6 | 113.2 |
| C2 | -1.026 | 0.597 | 1.137 | -1.031 | 0.373 | 1.187 | -390.8 | -819.1 | -108.6 | 90.0 |
| C3 | -0.052 | -0.202 | 0.217 | -0.053 | -0.145 | 0.175 | 207.1 | 461.7 | 172.3 | 9.4 |
| C4 | 1.280 | -0.624 | 0.952 | 1.201 | -0.648 | 0.862 | -84.5 | -774.5 | -551.1 | 37.4 |
| O5 | 1.901 | -1.732 | 0.570 | 1.739 | -1.694 | 0.590 | -262.1 | 481.0 | 166.7 | 32.0 |
| C6 | 0.531 | 1.014 | -0.644 | 0.371 | 0.934 | -0.791 | 19.6 | -588.7 | -437.9 | 54.2 |
| C7 | 0.872 | 0.712 | -1.980 | 0.947 | 0.711 | -1.978 | 292.0 | 111.4 | -22.1 | 10.9 |
| S8 | 1.545 | -1.074 | -2.785 | 1.380 | -0.817 | -2.707 | -131.3 | 342.2 | 79.5 | 57.9 |
| H9 | -2.942 | 0.210 | 2.235 | -2.904 | 0.248 | 2.137 | 135.3 | -150.9 | -212.6 | 10.1 |
| H10 | -2.584 | -0.871 | 0.846 | -2.575 | -1.013 | 0.827 | -502.9 | -1004.4 | -892.3 | 77.5 |
| H11 | -0.567 | 1.262 | 1.777 | -0.712 | 1.230 | 1.770 | 12.9 | 154.6 | 139.5 | -3.9 |
| H12 | -0.612 | -0.904 | -0.359 | -0.482 | -0.987 | -0.372 | 37.2 | -79.8 | -33.6 | 5.9 |
| H13 | 1.719 | -0.087 | 1.670 | 1.632 | 0.029 | 1.620 | 134.5 | 245.2 | 267.9 | 1.7 |
| H14 | 0.151 | 1.930 | -0.441 | 0.195 | 1.962 | -0.498 | -52.7 | 284.9 | 69.0 | 1.4 |
| H15 | 1.357 | 1.559 | -2.665 | 1.183 | 1.548 | -2.621 | -155.6 | -177.3 | 134.2 | 17.5 |
| H16 | 1.246 | -1.536 | -1.613 | 1.344 | -1.573 | -1.602 | 0.4 | -111.6 | 103.6 | 2.7 |

Sum of the work: 518.0 kJ/mol. Energy above the relaxed shape: 538.7 kJ/mol

**N[C@H](C(=O)NCc1ccccc1)c1ccncc1**

| atom | x (Å) | y (Å) | z (Å) | x0 (Å) | y0 (Å) | z0 (Å) | Fx (kJ/mol/Å) | Fy (kJ/mol/Å) | Fz (kJ/mol/Å) | work (kJ/mol) |
| --- | --- | --- | --- | --- | --- | --- | --- | --- | --- | --- |
| N1 | -2.112 | 1.466 | 1.878 | -2.108 | 1.488 | 1.898 | -83.0 | 16.1 | 68.7 | 0.7 |
| C2 | -1.648 | 0.108 | 2.082 | -1.593 | 0.131 | 2.031 | 300.4 | 150.7 | -182.4 | 14.6 |
| C3 | 0.003 | 0.143 | 2.155 | -0.063 | 0.123 | 2.160 | -367.2 | -217.4 | 164.4 | 14.7 |
| O4 | 0.541 | -0.790 | 2.704 | 0.512 | -0.837 | 2.643 | 67.3 | -68.5 | 18.4 | 0.1 |
| N5 | 0.569 | 1.160 | 1.608 | 0.546 | 1.205 | 1.627 | 66.2 | 64.7 | 10.8 | 0.8 |
| C6 | 1.931 | 1.137 | 1.276 | 1.948 | 1.159 | 1.243 | 189.1 | 42.6 | -77.0 | 3.3 |
| C7 | 2.087 | 0.788 | -0.191 | 2.089 | 0.772 | -0.208 | -111.8 | -400.5 | 87.1 | 2.4 |
| C8 | 1.722 | -0.563 | -0.601 | 1.721 | -0.510 | -0.623 | 93.3 | 377.2 | -23.2 | 10.2 |
| C9 | 1.794 | -0.799 | -1.958 | 1.771 | -0.853 | -1.967 | -136.7 | -371.3 | 62.0 | 11.3 |
| C10 | 2.146 | 0.042 | -2.937 | 2.198 | 0.077 | -2.912 | 220.1 | 566.6 | -52.3 | 15.0 |
| C11 | 2.602 | 1.445 | -2.556 | 2.574 | 1.351 | -2.505 | -303.4 | -701.2 | 391.5 | 47.2 |
| C12 | 2.507 | 1.636 | -1.135 | 2.516 | 1.697 | -1.157 | 180.4 | 400.1 | -272.4 | 16.0 |
| C13 | -1.914 | -0.688 | 0.876 | -1.883 | -0.682 | 0.790 | -78.1 | 386.1 | -445.0 | 19.1 |
| C14 | -1.951 | -1.995 | 0.838 | -1.888 | -2.073 | 0.854 | 62.1 | -587.9 | 358.9 | 27.8 |
| C15 | -2.095 | -2.827 | -0.261 | -2.067 | -2.799 | -0.315 | -38.4 | 221.7 | -367.4 | 12.5 |
| N16 | -2.215 | -2.290 | -1.555 | -2.237 | -2.243 | -1.520 | 6.9 | 45.7 | 242.0 | 5.2 |
| C17 | -2.226 | -0.920 | -1.598 | -2.230 | -0.911 | -1.568 | 20.5 | 6.3 | -40.0 | -0.6 |
| C18 | -2.102 | -0.069 | -0.478 | -2.057 | -0.092 | -0.457 | 41.4 | -301.0 | 181.0 | 6.3 |
| H19 | -3.101 | 1.426 | 1.635 | -3.087 | 1.465 | 1.641 | 19.1 | 14.3 | -11.4 | 0.4 |
| H20 | -2.089 | 1.964 | 2.765 | -2.040 | 1.976 | 2.782 | 12.4 | -1.3 | -16.2 | 0.2 |
| H21 | -1.950 | -0.426 | 2.918 | -1.969 | -0.411 | 2.900 | -60.9 | -67.8 | 176.0 | -1.5 |
| H22 | -0.008 | 1.788 | 1.153 | -0.068 | 1.854 | 1.160 | -132.6 | 136.2 | -94.4 | 8.1 |
| H23 | 2.443 | 0.397 | 1.913 | 2.425 | 0.429 | 1.892 | -24.2 | 45.1 | -22.7 | 1.2 |
| H24 | 2.328 | 2.142 | 1.432 | 2.402 | 2.133 | 1.423 | 29.5 | -14.1 | 18.1 | 1.1 |
| H25 | 1.354 | -1.233 | 0.121 | 1.385 | -1.231 | 0.112 | -24.8 | -94.2 | 50.7 | -0.7 |
| H26 | 1.501 | -1.816 | -2.274 | 1.474 | -1.845 | -2.279 | 11.9 | 50.7 | 12.3 | -0.9 |
| H27 | 2.182 | -0.192 | -3.984 | 2.236 | -0.191 | -3.958 | -14.6 | -43.9 | -10.8 | -0.6 |
| H28 | 2.968 | 2.077 | -3.231 | 2.906 | 2.078 | -3.233 | 122.9 | 253.2 | -222.8 | -3.5 |
| H29 | 2.852 | 2.649 | -0.807 | 2.801 | 2.693 | -0.842 | -35.6 | -76.6 | -5.1 | -0.7 |
| H30 | -1.768 | -2.554 | 1.852 | -1.732 | -2.579 | 1.796 | -42.5 | 96.3 | -177.5 | 3.0 |
| H31 | -2.141 | -3.892 | -0.310 | -2.074 | -3.881 | -0.287 | 13.8 | -43.3 | 71.6 | 1.0 |
| H32 | -2.294 | -0.500 | -2.652 | -2.361 | -0.471 | -2.549 | 2.5 | -39.3 | 151.5 | 7.1 |
| H33 | -2.061 | 0.967 | -0.537 | -2.046 | 0.982 | -0.570 | -5.8 | 154.9 | -44.3 | 1.8 |

Sum of the work: 222.7 kJ/mol. Energy above the relaxed shape: 229.5 kJ/mol

**NCC1COOC1**

| atom | x (Å) | y (Å) | z (Å) | x0 (Å) | y0 (Å) | z0 (Å) | Fx (kJ/mol/Å) | Fy (kJ/mol/Å) | Fz (kJ/mol/Å) | work (kJ/mol) |
| --- | --- | --- | --- | --- | --- | --- | --- | --- | --- | --- |
| N1 | 1.100 | 1.379 | 1.279 | 1.185 | 1.268 | 1.339 | 83.8 | -275.7 | 58.4 | 20.6 |
| C2 | -0.173 | 0.806 | 0.703 | -0.113 | 0.888 | 0.790 | -123.6 | 649.8 | 535.5 | 46.2 |
| C3 | -0.032 | -0.551 | 0.366 | -0.023 | -0.473 | 0.124 | 111.0 | -107.6 | -822.4 | 95.8 |
| C4 | -1.257 | -0.936 | -0.396 | -1.372 | -0.913 | -0.463 | 656.9 | 1384.6 | -693.1 | 1.4 |
| O5 | -1.257 | -1.366 | -1.704 | -1.097 | -1.327 | -1.795 | 363.3 | 18.8 | -77.4 | 33.0 |
| O6 | -0.070 | -0.557 | -2.187 | -0.085 | -0.363 | -2.208 | -42.9 | 130.0 | -46.5 | 13.4 |
| C7 | 0.840 | -0.353 | -1.085 | 0.845 | -0.457 | -1.137 | -146.0 | -895.6 | 74.8 | 44.3 |
| H8 | 1.255 | 2.290 | 1.681 | 1.162 | 2.215 | 1.689 | -115.7 | 33.6 | -35.3 | 4.0 |
| H9 | 1.335 | 0.718 | 2.038 | 1.424 | 0.673 | 2.121 | 26.8 | 66.2 | -55.0 | -2.6 |
| H10 | -0.469 | 1.731 | -0.041 | -0.392 | 1.624 | 0.034 | 5.4 | -323.6 | 109.0 | 21.6 |
| H11 | -0.943 | 0.727 | 1.610 | -0.918 | 0.873 | 1.536 | 66.2 | 108.6 | -166.9 | 14.9 |
| H12 | 0.292 | -1.437 | 0.845 | 0.356 | -1.205 | 0.838 | 93.2 | 19.1 | 153.1 | 4.7 |
| H13 | -1.811 | -1.444 | -0.073 | -1.812 | -1.774 | 0.034 | -1254.0 | -1366.7 | 914.9 | 275.1 |
| H14 | -2.050 | -0.075 | -0.442 | -2.081 | -0.082 | -0.471 | 175.9 | -4.3 | 29.5 | -3.1 |
| H15 | 1.492 | -1.350 | -1.201 | 1.436 | -1.368 | -1.239 | -64.3 | 210.5 | 65.0 | -1.3 |
| H16 | 1.441 | 0.437 | -1.136 | 1.483 | 0.421 | -1.194 | 164.1 | 352.2 | -43.5 | 1.9 |

Sum of the work: 569.8 kJ/mol. Energy above the relaxed shape: 576.2 kJ/mol

**Cl/C=C/C=N\Oc1ccccc1**

| atom | x (Å) | y (Å) | z (Å) | x0 (Å) | y0 (Å) | z0 (Å) | Fx (kJ/mol/Å) | Fy (kJ/mol/Å) | Fz (kJ/mol/Å) | work (kJ/mol) |
| --- | --- | --- | --- | --- | --- | --- | --- | --- | --- | --- |
| Cl1 | -2.333 | 5.133 | 0.683 | -2.433 | 5.098 | 0.659 | -203.7 | 91.5 | 78.3 | 7.6 |
| C2 | -1.018 | 4.307 | 0.134 | -0.977 | 4.365 | 0.127 | 41.7 | 550.7 | -53.7 | 17.0 |
| C3 | -0.889 | 3.069 | 0.108 | -0.790 | 3.042 | 0.131 | 221.2 | -626.9 | 16.2 | 19.6 |
| C4 | 0.447 | 2.540 | -0.316 | 0.469 | 2.496 | -0.338 | -143.8 | -254.0 | -28.0 | 4.3 |
| N5 | 0.815 | 1.295 | -0.476 | 0.807 | 1.259 | -0.401 | -146.3 | 52.5 | 141.4 | 4.9 |
| O6 | -0.230 | 0.457 | 0.097 | -0.223 | 0.440 | 0.059 | 79.1 | -2.5 | -71.2 | 1.7 |
| C7 | 0.045 | -0.895 | 0.026 | 0.097 | -0.901 | 0.014 | 124.9 | -88.7 | -95.1 | 4.1 |
| C8 | -0.939 | -1.754 | 0.455 | -0.907 | -1.747 | 0.473 | 70.1 | 78.4 | 6.1 | 1.5 |
| C9 | -0.683 | -3.091 | 0.449 | -0.694 | -3.117 | 0.474 | -12.2 | -242.9 | 10.4 | 3.4 |
| C10 | 0.533 | -3.632 | 0.000 | 0.512 | -3.643 | 0.019 | -48.9 | -184.9 | 30.6 | 1.8 |
| C11 | 1.552 | -2.807 | -0.447 | 1.501 | -2.781 | -0.436 | -277.7 | -51.5 | 75.8 | 6.8 |
| C12 | 1.233 | -1.493 | -0.479 | 1.307 | -1.402 | -0.444 | 172.4 | 469.7 | -27.2 | 27.3 |
| H13 | -0.299 | 5.014 | -0.222 | -0.231 | 5.068 | -0.211 | 67.1 | -5.5 | -18.2 | 2.0 |
| H14 | -1.646 | 2.402 | 0.498 | -1.560 | 2.370 | 0.477 | 15.6 | -11.2 | -18.4 | 1.0 |
| H15 | 1.225 | 3.142 | -0.658 | 1.241 | 3.170 | -0.685 | 80.2 | 146.2 | -46.3 | 3.3 |
| H16 | -1.803 | -1.334 | 0.857 | -1.837 | -1.321 | 0.821 | -142.3 | 34.2 | 48.6 | 1.8 |
| H17 | -1.452 | -3.809 | 0.806 | -1.475 | -3.776 | 0.829 | 56.0 | 68.4 | -27.7 | 0.2 |
| H18 | 0.659 | -4.751 | -0.005 | 0.676 | -4.710 | 0.021 | -14.8 | 132.2 | 11.2 | 2.7 |
| H19 | 2.446 | -3.202 | -0.770 | 2.442 | -3.178 | -0.791 | 175.7 | -47.6 | -66.6 | -0.2 |
| H20 | 2.030 | -0.747 | -0.808 | 2.073 | -0.732 | -0.796 | -114.6 | -107.8 | 33.9 | -3.1 |

Sum of the work: 107.7 kJ/mol. Energy above the relaxed shape: 106.2 kJ/mol